Conformers, computed (isolated molecules, atoms numbered as in the SMILES, hydrogens last, machine-learned potential, ±0.4 kJ/mol)

CN(C)[C@@H]1CC[C@@H](F)C1:

conformer: shape; energy above the lowest (kJ/mol)
1: C1-N2-C4-C5 -62°; 0.00
2: C1-N2-C4-C5 50°; 5.86
3: C1-N2-C4-C5 -172°; 6.35

CN(C)[C@@H]1CC[C@@H](N)C1:

conformer: shape | energy above the lowest (kJ/mol)
1: C1-N2-C4-C5 -62°; C6-C7-N8-H22 179° | 0.00
2: C1-N2-C4-C5 -179°; C6-C7-N8-H22 -179° | 1.23
3: C1-N2-C4-C5 -56°; C6-C7-N8-H22 -63° | 1.54
4: C1-N2-C4-C5 50°; C6-C7-N8-H22 176° | 4.56
5: C1-N2-C4-C5 -67°; C6-C7-N8-H22 177° | 7.34

CN(C)[C@@H]1CC[C@@H](O)C1:

1: C1-N2-C4-C5 -64°; C6-C7-O8-H22 172° | 0.00
2: C1-N2-C4-C5 177°; C6-C7-O8-H22 57° | 4.50
3: C1-N2-C4-C5 -167°; C6-C7-O8-H22 -61° | 6.56
4: C1-N2-C4-C5 58°; C6-C7-O8-H22 177° | 8.20
5: C1-N2-C4-C5 -164°; C6-C7-O8-H22 55° | 13.40

CN(C)[C@@H]1CC[C@@H](S(C)(=O)=O)C1:

1: C1-N2-C4-C5 -61°; C6-C7-S8-C9 -61° | 0.00
2: C1-N2-C4-C5 -62°; C6-C7-S8-C9 -173° | 0.90
3: C1-N2-C4-C5 178°; C6-C7-S8-C9 65° | 4.89
4: C1-N2-C4-C5 -169°; C6-C7-S8-C9 -62° | 8.03
5: C1-N2-C4-C5 48°; C6-C7-S8-C9 -175° | 8.22